Enthalpies of homolysis, calculated (gas phase, 298.15 K, some bonds left out, ±0.5 kcal/mol)

Cc1oncc1CO:

{"bond": "C-H", "radicals_formed": "Cc1on[c]c1CO + hydrogen atom ([H])", "enthalpy_of_homolysis_kcal_per_mol": 116.4}
{"bond": "C-C", "radicals_formed": "methyl radical ([CH3]) + OCc1[c]onc1", "enthalpy_of_homolysis_kcal_per_mol": 112.5}
{"bond": "C-C", "radicals_formed": "Cc1[c]cno1 + [CH2]O", "enthalpy_of_homolysis_kcal_per_mol": 106.9}
{"bond": "O-H", "radicals_formed": "Cc1oncc1C[O] + hydrogen atom ([H])", "enthalpy_of_homolysis_kcal_per_mol": 106.4}
{"bond": "C-H", "radicals_formed": "[CH2]c1oncc1CO + hydrogen atom ([H])", "enthalpy_of_homolysis_kcal_per_mol": 90.1}
{"bond": "C-H", "radicals_formed": "Cc1oncc1[CH]O + hydrogen atom ([H])", "enthalpy_of_homolysis_kcal_per_mol": 86.1}
{"bond": "C-O", "radicals_formed": "[CH2]c1cnoc1C + hydroxyl radical ([OH])", "enthalpy_of_homolysis_kcal_per_mol": 82.4}

Cc1onnc1C(C)C:

{"bond": "C-C", "radicals_formed": "Cc1[c]nno1 + isopropyl radical (C[CH]C)", "enthalpy_of_homolysis_kcal_per_mol": 111.7}
{"bond": "C-H", "radicals_formed": "[CH2]C(C)c1nnoc1C + hydrogen atom ([H])", "enthalpy_of_homolysis_kcal_per_mol": 102.5}
{"bond": "C-H", "radicals_formed": "[CH2]c1onnc1C(C)C + hydrogen atom ([H])", "enthalpy_of_homolysis_kcal_per_mol": 90.0}
{"bond": "C-H", "radicals_formed": "C[C](C)c1nnoc1C + hydrogen atom ([H])", "enthalpy_of_homolysis_kcal_per_mol": 89.0}
{"bond": "C-C", "radicals_formed": "C[CH]c1nnoc1C + methyl radical ([CH3])", "enthalpy_of_homolysis_kcal_per_mol": 78.9}